Conformers of COCC(=O)OCc1ccc(C#N)cc1, computed (gas phase, atoms numbered as in the SMILES, hydrogens last, machine-learned potential, ±0.4 kJ/mol)

conformer: shape, relative energy (kJ/mol)
1: C1-O2-C3-C4 -75°; O2-C3-C4-O5 2°; C3-C4-O6-C7 -178°; C4-O6-C7-C8 84°; O6-C7-C8-C9 -97°, 0.0
2: C1-O2-C3-C4 74°; O2-C3-C4-O5 2°; C3-C4-O6-C7 -178°; C4-O6-C7-C8 86°; O6-C7-C8-C9 -94°, 0.5
3: C1-O2-C3-C4 -75°; O2-C3-C4-O5 2°; C3-C4-O6-C7 178°; C4-O6-C7-C8 -83°; O6-C7-C8-C9 98°, 0.5
4: C1-O2-C3-C4 -71°; O2-C3-C4-O5 160°; C3-C4-O6-C7 178°; C4-O6-C7-C8 -84°; O6-C7-C8-C9 -80°, 2.3
5: C1-O2-C3-C4 -75°; O2-C3-C4-O5 4°; C3-C4-O6-C7 180°; C4-O6-C7-C8 179°; O6-C7-C8-C9 -94°, 4.4